## Enthalpies of homolysis, calculated (isolated molecules, 298.15 K, from a machine-learned potential, ±0.4 kcal/mol)

### CC(=O)SC[SiH3]

bond: radicals formed, enthalpy of homolysis (kcal/mol)
- C-C: methyl radical ([CH3]) + O=[C]SC[SiH3], 84.1
- C-S: acetyl radical (C[C]=O) + [SiH3]C[S], 73.6
- C-S: CC(=O)[S] + [CH2][SiH3], 75.4
- C-Si: [CH2]SC(C)=O + [SiH3], 80.7
- C-H: [CH2]C(=O)SC[SiH3] + hydrogen atom ([H]), 97.0
- C-H: CC(=O)S[CH][SiH3] + hydrogen atom ([H]), 90.5
- Si-H: CC(=O)SC[SiH2] + hydrogen atom ([H]), 92.0

### CC(C)CC(=O)SCS

- C-C: methyl radical ([CH3]) + C[CH]CC(=O)SCS, 88.8
- C-C: isopropyl radical (C[CH]C) + [CH2]C(=O)SCS, 83.8
- C-C: [CH2]C(C)C + O=[C]SCS, 84.9
- C-S: CC(C)C[C]=O + [S]CS, 76.3
- C-S: CC(C)CC(=O)[S] + [CH2]S, 71.2
- C-S: [CH2]SC(=O)CC(C)C + sulfanyl radical ([SH]), 68.6
- C-H: [CH2]C(C)CC(=O)SCS + hydrogen atom ([H]), 101.9
- C-H: C[C](C)CC(=O)SCS + hydrogen atom ([H]), 97.4
- C-H: CC(C)[CH]C(=O)SCS + hydrogen atom ([H]), 92.9
- C-H: CC(C)CC(=O)S[CH]S + hydrogen atom ([H]), 91.9
- S-H: CC(C)CC(=O)SC[S] + hydrogen atom ([H]), 88.0